**Bonds broken and formed, calculated (gas phase, 298.15 K, bond dissociation enthalpies in kcal/mol, from a machine-learned potential, ±0.6 kcal/mol)**

Sc1cccc(C=CCc2ccccc2)c1 + [H][H] (hydrogen) -> c1ccccc1 (benzene) + CC=Cc1cccc(S)c1; broken C-C in Sc1cccc(C=CCc2ccccc2)c1 83.9, H-H in [H][H] (hydrogen) 104.1; formed C-H in c1ccccc1 (benzene) 112.6, C-H in CC=Cc1cccc(S)c1 82.9; ΔH 188.0 - 195.5 = -7.5 kcal/mol